Vibrations, computed (isolated molecules, harmonic):

CN[C@@]1([C@H](Nc2ccn[nH]2)SC)C[C@@H]1N, C9H17N5S

Vibrational wavenumbers, cm⁻¹: 43, 45, 54, 83, 94, 122, 163, 182, 202, 207, 218, 233, 253, 281, 322, 338, 371, 420, 469, 507, 517, 568, 578, 676, 698, 708, 721, 745, 752, 773, 790, 845, 876, 887, 901, 930, 950, 967, 982, 991, 1000, 1046, 1055, 1068, 1079, 1104, 1137, 1147, 1168, 1181, 1192, 1251, 1262, 1270, 1288, 1318, 1333, 1344, 1352, 1368, 1419, 1426, 1455, 1471, 1484, 1495, 1501, 1504, 1515, 1534, 1590, 1635, 1661, 2988, 3001, 3050, 3078, 3124, 3134, 3146, 3146, 3152, 3245, 3247, 3268, 3400, 3503, 3514, 3585, 3635
Zero-point energy: 170.6 kcal/mol
Entropy at 298.15 K (vibrations below 60 cm^-1 counted as 60): 529.0 J/(mol K)
Rotational constants (GHz): 0.793, 0.386, 0.323

CN[C@@]1([C@@H](O[C@H]2COC[C@@H]3CCCC[C@]32O)P(C)C)C[C@H](Cl)CS1, C17H31ClNO3PS

Vibrational wavenumbers, cm⁻¹: 19, 26, 34, 47, 69, 74, 101, 117, 125, 137, 156, 158, 167, 174, 191, 196, 212, 221, 232, 238, 245, 262, 264, 282, 298, 308, 313, 324, 328, 346, 371, 388, 390, 420, 427, 448, 452, 480, 506, 535, 580, 598, 621, 664, 681, 713, 719, 730, 745, 757, 776, 820, 824, 836, 857, 866, 884, 888, 896, 907, 919, 928, 939, 953, 963, 976, 995, 1006, 1013, 1026, 1053, 1059, 1069, 1099, 1102, 1103, 1119, 1123, 1129, 1138, 1156, 1158, 1169, 1175, 1202, 1208, 1217, 1236, 1247, 1255, 1265, 1273, 1284, 1296, 1298, 1315, 1318, 1318, 1329, 1331, 1338, 1345, 1355, 1370, 1371, 1380, 1383, 1384, 1390, 1401, 1426, 1430, 1453, 1459, 1466, 1471, 1477, 1481, 1484, 1490, 1494, 1496, 1499, 1502, 1505, 1512, 1515, 1536, 2984, 2998, 3001, 3008, 3010, 3018, 3023, 3031, 3032, 3036, 3038, 3044, 3061, 3064, 3067, 3076, 3078, 3092, 3095, 3096, 3099, 3104, 3117, 3121, 3125, 3133, 3134, 3142, 3146, 3537, 3846
Zero-point energy: 297.3 kcal/mol
Entropy at 298.15 K (vibrations below 60 cm^-1 counted as 60): 714.0 J/(mol K)
Rotational constants (GHz): 0.343, 0.122, 0.108

CN[C@@]1([C@@H](O[C@H]2COC[C@H]3CCCC[C@@]32O)P(C)C)C[C@@H](Cl)CS1, C17H31ClNO3PS

Vibrational wavenumbers, cm⁻¹: 14, 27, 36, 38, 63, 80, 91, 102, 120, 135, 148, 154, 163, 171, 188, 198, 203, 216, 218, 231, 247, 257, 264, 294, 305, 316, 331, 342, 357, 369, 387, 391, 427, 434, 449, 455, 493, 495, 525, 536, 561, 583, 623, 640, 692, 712, 727, 743, 755, 790, 802, 813, 827, 833, 860, 873, 879, 886, 893, 912, 915, 933, 936, 960, 971, 978, 986, 999, 1011, 1033, 1050, 1052, 1068, 1084, 1098, 1106, 1124, 1136, 1140, 1149, 1157, 1159, 1177, 1182, 1197, 1199, 1224, 1228, 1242, 1263, 1264, 1276, 1284, 1287, 1294, 1303, 1314, 1324, 1332, 1335, 1341, 1351, 1364, 1369, 1374, 1376, 1382, 1390, 1394, 1403, 1424, 1438, 1455, 1460, 1465, 1477, 1479, 1482, 1483, 1488, 1494, 1495, 1504, 1504, 1511, 1517, 1520, 1537, 2992, 3003, 3008, 3011, 3015, 3018, 3022, 3027, 3034, 3036, 3042, 3045, 3063, 3066, 3077, 3084, 3086, 3095, 3096, 3098, 3101, 3118, 3125, 3128, 3130, 3132, 3148, 3151, 3162, 3504, 3743
Zero-point energy: 297.7 kcal/mol
Entropy at 298.15 K (vibrations below 60 cm^-1 counted as 60): 713.4 J/(mol K)
Rotational constants (GHz): 0.262, 0.165, 0.123

CN[C@@]1(C)[C@H](N)NCN1CNCc1nccn1CCO, C12H25N7O

Vibrational wavenumbers, cm⁻¹: 30, 42, 51, 56, 87, 90, 105, 130, 139, 148, 173, 193, 230, 241, 254, 268, 271, 316, 323, 352, 365, 368, 387, 410, 421, 452, 460, 501, 510, 575, 631, 639, 656, 687, 711, 740, 759, 783, 794, 814, 826, 868, 881, 888, 894, 918, 932, 935, 959, 972, 1003, 1009, 1048, 1071, 1080, 1086, 1097, 1102, 1110, 1118, 1138, 1145, 1148, 1161, 1169, 1196, 1200, 1211, 1231, 1241, 1248, 1261, 1263, 1293, 1300, 1315, 1320, 1336, 1371, 1384, 1402, 1409, 1416, 1421, 1422, 1425, 1456, 1466, 1469, 1476, 1483, 1490, 1493, 1499, 1505, 1507, 1513, 1516, 1521, 1529, 1534, 1537, 1567, 1661, 2962, 2976, 2997, 3010, 3013, 3034, 3052, 3062, 3068, 3084, 3089, 3090, 3093, 3099, 3118, 3126, 3152, 3255, 3276, 3439, 3465, 3495, 3511, 3558, 3572
Zero-point energy: 250.5 kcal/mol
Entropy at 298.15 K (vibrations below 60 cm^-1 counted as 60): 607.0 J/(mol K)
Rotational constants (GHz): 0.733, 0.188, 0.173

CN[C@@]1(C)[C@@H]2[C@@H](S[C@H]2C[C@H]2C[C@H]3CCNC[C@@H]32)[C@@H]1O, C15H26N2OS

Vibrational wavenumbers, cm⁻¹: 11, 27, 36, 51, 91, 125, 153, 184, 197, 203, 215, 229, 244, 256, 270, 278, 290, 318, 327, 329, 376, 415, 428, 430, 448, 474, 522, 525, 570, 624, 641, 660, 702, 746, 796, 803, 811, 826, 849, 863, 874, 904, 905, 927, 949, 955, 974, 976, 998, 1004, 1041, 1062, 1078, 1084, 1101, 1107, 1109, 1119, 1122, 1128, 1138, 1148, 1152, 1167, 1167, 1177, 1191, 1204, 1207, 1221, 1235, 1247, 1250, 1253, 1265, 1268, 1282, 1290, 1301, 1316, 1325, 1338, 1341, 1358, 1372, 1382, 1393, 1407, 1410, 1426, 1438, 1457, 1478, 1482, 1489, 1491, 1493, 1494, 1498, 1504, 1506, 1510, 1529, 2968, 2969, 2997, 2998, 3022, 3026, 3026, 3028, 3035, 3042, 3042, 3048, 3064, 3074, 3079, 3080, 3086, 3091, 3117, 3119, 3129, 3131, 3135, 3512, 3521, 3839
Zero-point energy: 250.9 kcal/mol
Entropy at 298.15 K (vibrations below 60 cm^-1 counted as 60): 582.2 J/(mol K)
Rotational constants (GHz): 0.684, 0.171, 0.162